Reaction enthalpies from bond strengths (computed, gas phase, 298.15 K, bond dissociation enthalpies in kJ/mol, ±2 kJ/mol):

COC(=O)CC=NCN + Cl -> CCl + NCN=CCC(=O)O
Broken: C-O in COC(=O)CC=NCN 371, Cl-H in Cl 431
Formed: C-Cl in CCl 350, O-H in NCN=CCC(=O)O 462
ΔH = 802 - 812 = -10 kJ/mol